## Effects of one substituent (calculated, gas phase, 298.15 K, ±2 kJ/mol)

### Bond dissociation enthalpy

{"substituent": "aminomethyl", "molecule": "CS(=O)(=O)CC(CN)CN", "product": "CS(=O)(=O)CC(C[NH])CN + [H]", "bond_dissociation_enthalpy_kj_per_mol": 413.7}
{"substituent": "vinyl", "molecule": "C=CC(CN)CS(C)(=O)=O", "product": "C=CC(C[NH])CS(C)(=O)=O + [H]", "bond_dissociation_enthalpy_kj_per_mol": 414.5}
{"substituent": "cyclobutyl", "molecule": "CS(=O)(=O)CC(CN)C1CCC1", "product": "CS(=O)(=O)CC(C[NH])C1CCC1 + [H]", "bond_dissociation_enthalpy_kj_per_mol": 415.3}
{"substituent": "methylsulfonyl", "molecule": "CS(=O)(=O)CC(CN)S(C)(=O)=O", "product": "CS(=O)(=O)CC(C[NH])S(C)(=O)=O + [H]", "bond_dissociation_enthalpy_kj_per_mol": 418.4}
{"substituent": "methylthio", "molecule": "CSC(CN)CS(C)(=O)=O", "product": "CSC(C[NH])CS(C)(=O)=O + [H]", "bond_dissociation_enthalpy_kj_per_mol": 419.2}
{"substituent": "H", "molecule": "CS(=O)(=O)CCCN", "product": "CS(=O)(=O)CCC[NH] + [H]", "bond_dissociation_enthalpy_kj_per_mol": 419.5}
{"substituent": "isopropenyl", "molecule": "C=C(C)C(CN)CS(C)(=O)=O", "product": "C=C(C)C(C[NH])CS(C)(=O)=O + [H]", "bond_dissociation_enthalpy_kj_per_mol": 419.7}
{"substituent": "methyl", "molecule": "CC(CN)CS(C)(=O)=O", "product": "CC(C[NH])CS(C)(=O)=O + [H]", "bond_dissociation_enthalpy_kj_per_mol": 421.4}

### Oxime formation with NO

{"substituent": "methylsulfonyl", "molecule": "CS(=O)(=O)CC(=O)CBr", "product": "CS(=O)(=O)CC(CBr)=NO + O", "reaction_enthalpy_kj_per_mol": -57.1}
{"substituent": "benzyl", "molecule": "O=C(CBr)CCc1ccccc1", "product": "ON=C(CBr)CCc1ccccc1 + O", "reaction_enthalpy_kj_per_mol": -54.6}
{"substituent": "fluoro", "molecule": "O=C(CF)CBr", "product": "ON=C(CF)CBr + O", "reaction_enthalpy_kj_per_mol": -54.5}
{"substituent": "methoxy", "molecule": "COCC(=O)CBr", "product": "COCC(CBr)=NO + O", "reaction_enthalpy_kj_per_mol": -51.6}
{"substituent": "methyl", "molecule": "CCC(=O)CBr", "product": "CCC(CBr)=NO + O", "reaction_enthalpy_kj_per_mol": -49.3}
{"substituent": "acetoxy", "molecule": "CC(=O)OCC(=O)CBr", "product": "CC(=O)OCC(CBr)=NO + O", "reaction_enthalpy_kj_per_mol": -48.6}
{"substituent": "carboxymethyl", "molecule": "O=C(O)CCC(=O)CBr", "product": "O=C(O)CCC(CBr)=NO + O", "reaction_enthalpy_kj_per_mol": -48.2}
{"substituent": "hydroxymethyl", "molecule": "O=C(CBr)CCO", "product": "OCCC(CBr)=NO + O", "reaction_enthalpy_kj_per_mol": -46.4}